Conformers (calculated, isolated molecules, atoms numbered as in the SMILES, hydrogens last, from a machine-learned potential, ±0.1 kcal/mol):

COC(=O)CC(C)(C)c1cccc(C)c1

| conformer | shape | energy above the lowest (kcal/mol) |
| --- | --- | --- |
| 1 | C1-O2-C3-O4 -3°; O2-C3-C5-C6 -107°; C3-C5-C6-C7 171°; C5-C6-C9-C10 62° | 0.00 |
| 2 | C1-O2-C3-O4 4°; O2-C3-C5-C6 107°; C3-C5-C6-C7 -172°; C5-C6-C9-C10 113° | 0.02 |
| 3 | C1-O2-C3-O4 1°; O2-C3-C5-C6 104°; C3-C5-C6-C7 65°; C5-C6-C9-C10 116° | 0.65 |
| 4 | C1-O2-C3-O4 1°; O2-C3-C5-C6 101°; C3-C5-C6-C7 65°; C5-C6-C9-C10 63° | 0.71 |
| 5 | C1-O2-C3-O4 3°; O2-C3-C5-C6 61°; C3-C5-C6-C7 -82°; C5-C6-C9-C10 57° | 1.05 |

ON1CCN(S)CC1

| conformer | shape | energy above the lowest (kcal/mol) |
| --- | --- | --- |
| 1 | H9-O1-N2-C3 -122°; C4-N5-S6-H14 64°; O1 on N2 equatorial; S6 on N5 equatorial | 0.00 |
| 2 | H9-O1-N2-C3 122°; C4-N5-S6-H14 64°; O1 on N2 axial; S6 on N5 equatorial | 0.91 |
| 3 | H9-O1-N2-C3 -121°; C4-N5-S6-H14 -66°; O1 on N2 equatorial; S6 on N5 axial | 1.61 |
| 4 | H9-O1-N2-C3 -121°; C4-N5-S6-H14 -117°; O1 on N2 equatorial; S6 on N5 equatorial | 2.54 |
| 5 | H9-O1-N2-C3 122°; C4-N5-S6-H14 -119°; O1 on N2 axial; S6 on N5 equatorial | 3.59 |

CS(=O)(=O)COC(=O)OCc1ccccc1

| conformer | shape | energy above the lowest (kcal/mol) |
| --- | --- | --- |
| 1 | C1-S2-C5-O6 -62°; S2-C5-O6-C7 94°; C5-O6-C7-O8 6°; O6-C7-O9-C10 166°; C7-O9-C10-C11 -70° | 0.00 |
| 2 | C1-S2-C5-O6 -60°; S2-C5-O6-C7 -95°; C5-O6-C7-O8 -10°; O6-C7-O9-C10 -176°; C7-O9-C10-C11 88° | 0.82 |
| 3 | C1-S2-C5-O6 62°; S2-C5-O6-C7 98°; C5-O6-C7-O8 10°; O6-C7-O9-C10 -179°; C7-O9-C10-C11 177° | 1.47 |
| 4 | C1-S2-C5-O6 -56°; S2-C5-O6-C7 -170°; C5-O6-C7-O8 1°; O6-C7-O9-C10 -177°; C7-O9-C10-C11 83° | 1.96 |
| 5 | C1-S2-C5-O6 -64°; S2-C5-O6-C7 99°; C5-O6-C7-O8 -2°; O6-C7-O9-C10 -178°; C7-O9-C10-C11 177° | 1.99 |

CC(C)[C@@H]1N[C@@H]1C

| conformer | shape | energy above the lowest (kcal/mol) |
| --- | --- | --- |
| 1 | C1-C2-C4-N5 159° | 0.00 |
| 2 | C1-C2-C4-N5 159° | 1.63 |
| 3 | C1-C2-C4-N5 31° | 3.49 |

O=C(O)c1c[nH]c2cc(O)ccc12

| conformer | shape | energy above the lowest (kcal/mol) |
| --- | --- | --- |
| 1 | O1-C2-O3-H14 0°; O1-C2-C4-C5 180°; C8-C9-O10-H18 -179° | 0.00 |
| 2 | O1-C2-O3-H14 0°; O1-C2-C4-C5 0°; C8-C9-O10-H18 -179° | 0.54 |
| 3 | O1-C2-O3-H14 0°; O1-C2-C4-C5 -180°; C8-C9-O10-H18 -1° | 0.56 |
| 4 | O1-C2-O3-H14 0°; O1-C2-C4-C5 -1°; C8-C9-O10-H18 -1° | 0.99 |
| 5 | O1-C2-O3-H14 174°; O1-C2-C4-C5 171°; C8-C9-O10-H18 -180° | 6.39 |

C1CCC[C@@]23CCCC[C@@H]2OCC[C@@H]3CC1

| conformer | shape | energy above the lowest (kcal/mol) |
| --- | --- | --- |
| 1 | C4 on C5 axial; C14 on C5 equatorial; O11 on C10 axial; C4 on C5 equatorial; C6 on C5 axial; C9 on C10 equatorial; C15 on C14 equatorial | 0.00 |
| 2 | differs in other angles | 4.50 |
| 3 | differs in other angles | 7.84 |